Conformers of O=C(Nc1nnn[nH]1)c1ccc(C(F)(F)F)s1 (computed, isolated molecules, atoms numbered as in the SMILES, hydrogens last, from a machine-learned potential, ±0.004 eV)

conformer: shape | energy above the lowest (eV)
- 1: O1-C2-N3-C4 0°; C2-N3-C4-N5 -180°; O1-C2-C9-C10 180°; C11-C12-C13-F14 -120°; hydrogen bond N8-H···O1 2.14 Å | 0.000
- 2: O1-C2-N3-C4 0°; C2-N3-C4-N5 180°; O1-C2-C9-C10 -1°; C11-C12-C13-F14 -118°; hydrogen bond N8-H···O1 2.13 Å | 0.024